Calculated geometry and vibrations (gas phase, Å, at the energy minimum)

C#CC[C@@H](O)COS(C)(=O)=O, C6H10O4S

21
C#CC[C@@H](O)COS(C)(=O)=O
H -0.301 -2.088 -4.475
H 2.574 -1.708 -1.390
C -2.373 1.185 2.448
H 0.436 -1.676 -0.116
H -2.682 0.153 2.579
H 1.470 -0.314 1.500
C 1.807 -0.967 -1.614
H 0.488 1.332 -0.566
H -0.572 0.210 -1.464
H -3.026 1.713 1.761
O -0.363 2.530 1.452
C 0.299 -1.767 -3.660
S -0.745 1.204 1.801
C 0.996 -1.410 -2.745
C 0.990 -0.758 -0.341
O 1.931 -0.472 0.666
H -2.323 1.695 3.406
O -1.027 0.368 0.494
C -0.010 0.362 -0.547
O 0.106 0.446 2.668
H 2.324 -0.038 -1.859

Vibrational wavenumbers, cm⁻¹: 32, 44, 82, 111, 149, 200, 207, 248, 263, 333, 337, 367, 445, 468, 485, 508, 550, 553, 597, 648, 660, 756, 827, 857, 933, 968, 988, 991, 1028, 1068, 1115, 1144, 1202, 1222, 1283, 1304, 1346, 1367, 1369, 1385, 1423, 1455, 1464, 1467, 1484, 1497, 2178, 3020, 3056, 3076, 3077, 3109, 3152, 3182, 3193, 3462, 3728
Zero-point energy: 427 kJ/mol
Entropy at 298.15 K (vibrations below 60 cm^-1 counted as 60): 455.8 J/(mol K)
Rotational constants (GHz): 2.156, 0.502, 0.453

C=CC[C@@H](O)CBr, C5H9BrO

16
C=CC[C@@H](O)CBr
C 0.284 -0.492 -0.936
C -0.338 -0.481 1.502
O -0.291 -0.813 -2.186
H 0.373 -1.238 1.818
C 0.886 0.897 -0.944
H -1.572 0.198 -0.109
H 0.387 -0.695 -2.859
H 1.317 1.160 0.016
C -0.835 -0.581 0.095
H 1.068 -1.214 -0.680
H 0.154 1.636 -1.254
C -0.708 0.460 2.369
Br 2.338 0.999 -2.240
H -1.417 1.230 2.092
H -0.321 0.479 3.377
H -1.326 -1.543 -0.063

Vibrational wavenumbers, cm⁻¹: 67, 85, 102, 184, 210, 346, 383, 400, 455, 485, 640, 684, 850, 893, 943, 950, 1002, 1025, 1059, 1090, 1145, 1200, 1241, 1258, 1276, 1323, 1334, 1401, 1424, 1462, 1472, 1491, 1696, 3004, 3043, 3093, 3101, 3140, 3148, 3177, 3237, 3792
Zero-point energy: 349 kJ/mol
Entropy at 298.15 K (vibrations below 60 cm^-1 counted as 60): 389.9 J/(mol K)
Rotational constants (GHz): 3.396, 0.755, 0.644